Bonds broken and formed (calculated, isolated molecules, 298.15 K, bond dissociation enthalpies in kcal/mol, ±0.5 kcal/mol)

CCc1ccccc1N + hydrogen peroxide, OO → water, O + CC(O)c1ccccc1N
Broken: H-C in CCc1ccccc1N 87.2, O-O in hydrogen peroxide, OO 50.1
Formed: H-O in water, O 118.6, C-O in CC(O)c1ccccc1N 85.0
ΔH = 137.3 - 203.6 = -66.3 kcal/mol